Computed isomers of C5H8O4S (isolated molecules, 298.15 K, machine-learned potential, ±0.5 kcal/mol):

| isomer | ΔH relative to the lowest isomer listed (kcal/mol) |
| --- | --- |
| CC(=O)COC(=O)[C@H](O)S | 0.0 |
| COCC(=O)C(=O)[S@](C)=O | 47.1 |